Conformers (computed, gas phase, atoms numbered as in the SMILES, hydrogens last, from a machine-learned potential, ±0.1 kcal/mol)

CC#C[C@H](C=O)/C=C/C=O:

| conformer | shape | relative energy (kcal/mol) |
| --- | --- | --- |
| 1 | C3-C4-C5-O6 -143°; C3-C4-C7-C8 -7°; C7-C8-C9-O10 180° | 0.00 |
| 2 | C3-C4-C5-O6 -127°; C3-C4-C7-C8 -115°; C7-C8-C9-O10 -179° | 0.86 |
| 3 | C3-C4-C5-O6 -127°; C3-C4-C7-C8 -116°; C7-C8-C9-O10 -179° | 0.86 |
| 4 | C3-C4-C5-O6 129°; C3-C4-C7-C8 140°; C7-C8-C9-O10 180° | 1.70 |
| 5 | C3-C4-C5-O6 137°; C3-C4-C7-C8 6°; C7-C8-C9-O10 0° | 1.88 |

CC#C[C@H](C=O)/C=C\C=O:

| conformer | shape | relative energy (kcal/mol) |
| --- | --- | --- |
| 1 | C3-C4-C5-O6 -123°; C3-C4-C7-C8 -162°; C7-C8-C9-O10 -6° | 0.00 |
| 2 | C3-C4-C5-O6 -128°; C3-C4-C7-C8 -100°; C7-C8-C9-O10 179° | 0.51 |
| 3 | C3-C4-C5-O6 135°; C3-C4-C7-C8 -152°; C7-C8-C9-O10 180° | 0.66 |
| 4 | C3-C4-C5-O6 -121°; C3-C4-C7-C8 58°; C7-C8-C9-O10 -178° | 1.76 |
| 5 | C3-C4-C5-O6 -119°; C3-C4-C7-C8 58°; C7-C8-C9-O10 -178° | 1.78 |

O=C(O)C[C@H]1CC[C@@H](CO)C1=O:

| conformer | shape | relative energy (kcal/mol) |
| --- | --- | --- |
| 1 | O1-C2-O3-H13 -2°; O1-C2-C4-C5 -16°; C2-C4-C5-C6 -62°; C7-C8-C9-O10 46°; C8-C9-O10-H24 48°; hydrogen bond O10-H···O1 2.14 Å | 0.00 |
| 2 | O1-C2-O3-H13 1°; O1-C2-C4-C5 8°; C2-C4-C5-C6 74°; C7-C8-C9-O10 64°; C8-C9-O10-H24 75° | 0.13 |
| 3 | O1-C2-O3-H13 0°; O1-C2-C4-C5 -113°; C2-C4-C5-C6 63°; C7-C8-C9-O10 -179°; C8-C9-O10-H24 -48°; hydrogen bond O10-H···O12 2.06 Å | 0.67 |
| 4 | O1-C2-O3-H13 1°; O1-C2-C4-C5 7°; C2-C4-C5-C6 72°; C7-C8-C9-O10 54°; C8-C9-O10-H24 164° | 1.24 |
| 5 | O1-C2-O3-H13 178°; O1-C2-C4-C5 -121°; C2-C4-C5-C6 159°; C7-C8-C9-O10 55°; C8-C9-O10-H24 172°; hydrogen bond O3-H···O12 1.77 Å | 1.29 |

N#CC/C=C\C=C/O:

| conformer | shape | relative energy (kcal/mol) |
| --- | --- | --- |
| 1 | C2-C3-C4-C5 123°; C4-C5-C6-C7 180°; C6-C7-O8-H15 179° | 0.00 |
| 2 | C2-C3-C4-C5 118°; C4-C5-C6-C7 180°; C6-C7-O8-H15 179° | 0.01 |
| 3 | C2-C3-C4-C5 117°; C4-C5-C6-C7 179°; C6-C7-O8-H15 0° | 0.10 |
| 4 | C2-C3-C4-C5 -134°; C4-C5-C6-C7 -54°; C6-C7-O8-H15 -8° | 0.26 |

C=C/C=C(/C=O)C1CCC1:

| conformer | shape | relative energy (kcal/mol) |
| --- | --- | --- |
| 1 | C1-C2-C3-C4 -180°; C3-C4-C5-O6 180°; C3-C4-C7-C8 -126° | 0.00 |
| 2 | C1-C2-C3-C4 179°; C3-C4-C5-O6 -172°; C3-C4-C7-C8 -135° | 0.57 |
| 3 | C1-C2-C3-C4 -180°; C3-C4-C5-O6 -179°; C3-C4-C7-C8 -54° | 1.04 |
| 4 | C1-C2-C3-C4 180°; C3-C4-C5-O6 1°; C3-C4-C7-C8 127° | 3.14 |

C=C/C=C(\C=O)C1CCC1:

| conformer | shape | relative energy (kcal/mol) |
| --- | --- | --- |
| 1 | C1-C2-C3-C4 -179°; C3-C4-C5-O6 176°; C3-C4-C7-C8 115° | 0.00 |
| 2 | C1-C2-C3-C4 179°; C3-C4-C5-O6 -179°; C3-C4-C7-C8 -127° | 0.88 |
| 3 | C1-C2-C3-C4 -179°; C3-C4-C5-O6 178°; C3-C4-C7-C8 -97° | 1.29 |
| 4 | C1-C2-C3-C4 179°; C3-C4-C5-O6 7°; C3-C4-C7-C8 -12° | 1.98 |
| 5 | C1-C2-C3-C4 179°; C3-C4-C5-O6 -1°; C3-C4-C7-C8 126° | 2.63 |